Electron affinities of radicals, computed (isolated molecules, 298.15 K, from a machine-learned potential, ±2 kJ/mol):

radical: anion; electron affinity (kJ/mol)
CC(=O)ON1CC[N]CC1: CC(=O)ON1CC[N-]CC1; 127
[CH2]C(=O)ON1CCN(N(C)C)CC1: [CH2-]C(=O)ON1CCN(N(C)C)CC1; 175
[CH2]C(=O)ON1CCNCC1: [CH2-]C(=O)ON1CCNCC1; 176
[CH2]C(=O)ON1CCN(Cc2ccccc2)CC1: [CH2-]C(=O)ON1CCN(Cc2ccccc2)CC1; 179
[CH2]C(=O)ON1CCN(F)CC1: [CH2-]C(=O)ON1CCN(F)CC1; 197
[CH2]C(=O)ON1CCN(S(C)(=O)=O)CC1: [CH2-]C(=O)ON1CCN(S(C)(=O)=O)CC1; 205
[CH2]S(=O)(=O)N1CCN(OC(C)=O)CC1: [CH2-]S(=O)(=O)N1CCN(OC(C)=O)CC1; 232
CC(C)(C)N1CCN(C([O])=O)CC1: CC(C)(C)N1CCN(C(=O)[O-])CC1; 322